Bonds broken and formed, computed (isolated molecules, 298.15 K, bond dissociation enthalpies in kJ/mol, ±2 kJ/mol)

C=CC=Nc1ccco1 + hydrogen peroxide (OO) → 2-hydroxyfuran (Oc1ccco1) + C=CC=NO: ΔH -117 kJ/mol
  broken: C-N in C=CC=Nc1ccco1 432, O-O in hydrogen peroxide (OO) 210
  formed: C-O in 2-hydroxyfuran (Oc1ccco1) 494, N-O in C=CC=NO 265